# Bonds broken and formed (computed, gas phase, 298.15 K, bond dissociation enthalpies in kJ/mol, machine-learned potential, ±2 kJ/mol)

CCNC(=O)NC(=O)O + OO (hydrogen peroxide) -> O=C(O)NC(=O)NCO + CO (methanol): ΔH -211.2 kJ/mol
  broken: C-C in CCNC(=O)NC(=O)O 351.9, O-O in OO (hydrogen peroxide) 209.5
  formed: C-O in O=C(O)NC(=O)NCO 388.5, C-O in CO (methanol) 384.1

CCNC(=O)NC(C)C + ClCl (chlorine) -> CCNC(=O)NC(C)(C)Cl + Cl (hydrogen chloride): ΔH -134.4 kJ/mol
  broken: C-H in CCNC(=O)NC(C)C 395.7, Cl-Cl in ClCl (chlorine) 242.0
  formed: C-Cl in CCNC(=O)NC(C)(C)Cl 341.0, H-Cl in Cl (hydrogen chloride) 431.1

CCNC(=O)NCC#N + O (water) -> N#CO + CCNC(=O)NC: ΔH 76.2 kJ/mol
  broken: C-C in CCNC(=O)NCC#N 462.9, O-H in O (water) 496.4
  formed: C-O in N#CO 491.9, C-H in CCNC(=O)NC 391.2

CCNC(=O)NCCO + S (hydrogen sulfide) -> CCNC(=O)NCS + CO (methanol): ΔH 31.4 kJ/mol
  broken: C-C in CCNC(=O)NCCO 345.3, S-H in S (hydrogen sulfide) 380.5
  formed: C-S in CCNC(=O)NCS 292.8, C-H in CO (methanol) 401.6

CCNC(=O)NCCl + Cl (hydrogen chloride) -> CCNCl + O=CNCCl: ΔH 189.2 kJ/mol
  broken: N-C in CCNC(=O)NCCl 402.2, Cl-H in Cl (hydrogen chloride) 431.1
  formed: N-Cl in CCNCl 249.8, C-H in O=CNCCl 394.3